**Calculated enthalpies of homolysis of Cc1nnc(S(=O)(=O)c2ccccc2)s1 (isolated molecules, 298.15 K, from a machine-learned potential, ±3 kJ/mol)**

bond: radicals formed; enthalpy of homolysis (kJ/mol)
C-C: [CH3] + O=S(=O)(c1ccccc1)c1nn[c]s1; 452.5
C-S: Cc1nn[c]s1 + O=[S](=O)c1ccccc1; 322.8
C-S: Cc1nnc([S](=O)=O)s1 + [c]1ccccc1; 355.7
C-H: [CH2]c1nnc(S(=O)(=O)c2ccccc2)s1 + [H]; 382.6
C-H: Cc1nnc(S(=O)(=O)c2[c]cccc2)s1 + [H]; 480.7
C-H: Cc1nnc(S(=O)(=O)c2c[c]ccc2)s1 + [H]; 474.2
C-H: Cc1nnc(S(=O)(=O)c2cc[c]cc2)s1 + [H]; 472.9